Calculated isomers (isolated molecules, 298.15 K):

C6H9ClN2O2 (±0.009 eV):

isomer	relative enthalpy (eV)
CC(=O)N[C@H]1C(=O)N[C@@H]1CCl	0.000
CC(=O)N[C@H]1C(=O)N[C@H]1CCl	0.026

C7H16O3Si (±0.02 eV):

isomer	relative enthalpy (eV)
C[Si](C)(C)[C@H](CO)CC(=O)O	0.000
C[Si](C)(C)[C@H](O)CCC(=O)O	0.079
CC(=O)C(O)(O)C[Si](C)(C)C	0.205
COC(=O)C[C@H](O)[Si](C)(C)C	0.443
CC(=O)OCOC[Si](C)(C)C	0.680
CO[C@](O)(C=O)C[Si](C)(C)C	1.019
COCC(=O)OC[Si](C)(C)C	1.070
COC(C[SiH3])(CC(C)=O)OC	2.501
COC([SiH3])(CCC(C)=O)OC	2.894